## Bond dissociation enthalpies of O=Cc1ccc(C2CC2)nn1, computed (isolated molecules, 298.15 K, from a machine-learned potential, ±2 kJ/mol)

| bond | radicals formed | bond dissociation enthalpy (kJ/mol) |
| --- | --- | --- |
| C-C | O=Cc1cc[c]nn1 + [CH]1CC1 | 476 |
| C-H | O=Cc1[c]cc(C2CC2)nn1 + [H] (hydrogen atom) | 475 |
| C-H | O=Cc1c[c]c(C2CC2)nn1 + [H] (hydrogen atom) | 467 |
| C-H | O=Cc1ccc(C2[CH]C2)nn1 + [H] (hydrogen atom) | 456 |
| C-H | O=Cc1ccc([C]2CC2)nn1 + [H] (hydrogen atom) | 422 |
| C-C | [CH]=O (formyl radical) + [c]1ccc(C2CC2)nn1 | 401 |
| C-H | O=[C]c1ccc(C2CC2)nn1 + [H] (hydrogen atom) | 393 |